# Effects of one substituent (calculated, isolated molecules, 298.15 K, from a machine-learned potential, ±2 kJ/mol)

## Addition of hydrogen cyanide to the carbonyl group with C#N

substituent: molecule, product, reaction enthalpy (kJ/mol)
- carbamoyl: COC(O)C(=O)CC(N)=O, COC(O)C(O)(C#N)CC(N)=O, -64
- hydroxy: COC(O)C(=O)CO, COC(O)C(O)(C#N)CO, -59
- H: COC(O)C(C)=O, COC(O)C(C)(O)C#N, -55
- 2-thienyl: COC(O)C(=O)Cc1cccs1, COC(O)C(O)(C#N)Cc1cccs1, -54
- isopropyl: COC(O)C(=O)CC(C)C, COC(O)C(O)(C#N)CC(C)C, -49
- tert-butyl: COC(O)C(=O)CC(C)(C)C, COC(O)C(O)(C#N)CC(C)(C)C, -44
- dihydroxyboryl: COC(O)C(=O)CB(O)O, COC(O)C(O)(C#N)CB(O)O, -34

## Bond dissociation enthalpy

substituent: molecule, product, bond dissociation enthalpy (kJ/mol)
- vinyl: C=CC(C)(C)CC, C=C[C](C)C + [CH2]C, 300
- formyl: CCC(C)(C)C=O, [CH2]C + C[C](C)C=O, 313
- amino: CCC(C)(C)N, [CH2]C + C[C](C)N, 337
- silyl: CCC(C)(C)[SiH3], [CH2]C + C[C](C)[SiH3], 340
- mercapto: CCC(C)(C)S, [CH2]C + C[C](C)S, 343
- nitro: CCC(C)(C)[N+](=O)[O-], [CH2]C + C[C](C)[N+](=O)[O-], 348
- methylsulfonyl: CCC(C)(C)S(C)(=O)=O, [CH2]C + C[C](C)S(C)(=O)=O, 357
- aminomethyl: CCC(C)(C)CN, [CH2]C + C[C](C)CN, 358

## Deprotonation enthalpy

substituent: molecule, product, deprotonation enthalpy (kJ/mol)
- methylsulfinyl: CS(=O)COC(=N)C[N+](=O)[O-], CS(=O)COC(=N)[CH-][N+](=O)[O-], 1357
- formyl: N=C(C[N+](=O)[O-])OCC=O, N=C([CH-][N+](=O)[O-])OCC=O, 1369
- fluoromethyl: N=C(C[N+](=O)[O-])OCCF, N=C([CH-][N+](=O)[O-])OCCF, 1385
- 2-thienyl: N=C(C[N+](=O)[O-])OCc1cccs1, N=C([CH-][N+](=O)[O-])OCc1cccs1, 1389
- dimethylamino: CN(C)COC(=N)C[N+](=O)[O-], CN(C)COC(=N)[CH-][N+](=O)[O-], 1396
- 4-aminophenyl: N=C(C[N+](=O)[O-])OCc1ccc(N)cc1, N=C([CH-][N+](=O)[O-])OCc1ccc(N)cc1, 1398
- H: COC(=N)C[N+](=O)[O-], COC(=N)[CH-][N+](=O)[O-], 1400